**Vibrations, computed (gas phase, harmonic)**

**CCC/C=C\CC(F)(F)F, C7H11F3**

Harmonic vibrations (cm^-1): 19, 50, 73, 100, 163, 223, 236, 295, 352, 366, 391, 500, 533, 543, 575, 672, 732, 780, 858, 878, 905, 942, 950, 1009, 1044, 1081, 1104, 1119, 1174, 1185, 1250, 1284, 1290, 1297, 1320, 1358, 1378, 1384, 1421, 1450, 1475, 1494, 1498, 1509, 1513, 1720, 3031, 3037, 3037, 3067, 3073, 3086, 3110, 3125, 3137, 3140, 3175
Zero-point energy: 452 kJ/mol
Entropy at 298.15 K (vibrations below 60 cm^-1 counted as 60): 431.5 J/(mol K)
Rotational constants (GHz): 2.268, 0.698, 0.621

**CCC/C=C/CC=[N+]=[N-], C7H12N2**

Harmonic vibrations (cm^-1): 30, 39, 80, 97, 128, 193, 240, 247, 307, 344, 382, 422, 527, 541, 642, 750, 812, 868, 899, 912, 985, 1003, 1034, 1064, 1095, 1124, 1156, 1202, 1229, 1264, 1292, 1312, 1325, 1338, 1363, 1397, 1407, 1417, 1486, 1488, 1501, 1508, 1516, 1724, 2119, 3015, 3020, 3032, 3034, 3057, 3078, 3080, 3108, 3116, 3124, 3142, 3251
Zero-point energy: 472 kJ/mol
Entropy at 298.15 K (vibrations below 60 cm^-1 counted as 60): 431.6 J/(mol K)
Rotational constants (GHz): 2.809, 0.724, 0.600

**CCC/C=C/CN(C)C, C8H17N**

Harmonic vibrations (cm^-1): 36, 57, 81, 109, 148, 204, 245, 259, 274, 320, 337, 362, 388, 460, 470, 542, 770, 803, 872, 887, 901, 958, 999, 1012, 1046, 1068, 1076, 1103, 1119, 1129, 1155, 1198, 1214, 1245, 1283, 1297, 1307, 1320, 1338, 1377, 1380, 1404, 1418, 1440, 1468, 1485, 1489, 1492, 1496, 1504, 1504, 1507, 1512, 1518, 1726, 2916, 2929, 2936, 3021, 3030, 3035, 3047, 3065, 3074, 3075, 3082, 3108, 3118, 3118, 3123, 3133, 3143
Zero-point energy: 628 kJ/mol
Entropy at 298.15 K (vibrations below 60 cm^-1 counted as 60): 439.4 J/(mol K)
Rotational constants (GHz): 3.302, 0.674, 0.589

**CCC/C=C\CN=[N+]=[N-], C6H11N3**

Harmonic vibrations (cm^-1): 30, 59, 62, 112, 190, 206, 264, 294, 314, 395, 503, 568, 584, 683, 729, 778, 878, 904, 915, 950, 998, 1009, 1051, 1086, 1104, 1163, 1240, 1253, 1276, 1290, 1303, 1352, 1369, 1380, 1421, 1444, 1483, 1497, 1506, 1509, 1512, 1711, 2169, 3026, 3033, 3038, 3064, 3072, 3085, 3112, 3120, 3126, 3130, 3166
Zero-point energy: 446 kJ/mol
Entropy at 298.15 K (vibrations below 60 cm^-1 counted as 60): 417.7 J/(mol K)
Rotational constants (GHz): 2.239, 1.126, 0.826